# Computed isomers (isolated molecules, 298.15 K, from a machine-learned potential, ±1.1 kJ/mol)

## C8H6F3NOS

isomer,ΔH relative to the lowest isomer listed (kJ/mol)
O=C1N[C@@H](C(F)(F)F)[C@H]1c1cccs1,8.6
O=C1N[C@@H](C(F)(F)F)[C@@H]1c1cccs1,0.0

## C14H20N2O

isomer,ΔH relative to the lowest isomer listed (kJ/mol)
c1cncc(CO[C@@]23CCC[C@H]2CCCN3)c1,7.1
c1cncc(CO[C@@]23CCC[C@@H]2CCCN3)c1,0.0